# Acidities, computed (gas phase, 298.15 K, from a machine-learned potential, ±1.9 kJ/mol)

## CCN1CC1C#N

ion formed: atom; deprotonation enthalpy (kJ/mol)
CCN1C[C-]1C#N: C; 1557.6

## CN(C)N1CC1B(O)O

CN(C)N1CC1B([O-])O: O; 1508.2

## CN1CC1C(=O)O

CN1CC1C(=O)[O-]: O; 1434.3
CN1C[C-]1C(=O)O: C; 1576.6

## CN1CC1S(C)(=O)=O

[CH2-]S(=O)(=O)C1CN1C: C; 1523.3
CN1C[C-]1S(C)(=O)=O: C; 1535.9